**Bond lengths and angles, computed (gas phase, atoms numbered as in the SMILES, hydrogens last)**

C=Cc1ccc2cc(Br)oc2c1:

bond,length (Å)
C1=C2,1.337
C2-C3,1.468
C3:C4,1.412
C4:C5,1.382
C5:C6,1.400
C6:C7,1.440
C7:C8,1.352
C8-Br9,1.850
C8:O10,1.362
O10:C11,1.370
C11:C12,1.383
C12:C3,1.395
C11:C6,1.394
C1-H13,1.081
C1-H14,1.079
C2-H15,1.084
C4-H16,1.080
C5-H17,1.081
C7-H18,1.075
C12-H19,1.081

angle,value (degrees)
C1-C2-C3,126.8
C2-C3-C4,122.2
C2-C3-C12,118.2
C4-C3-C12,119.5
C3-C4-C5,122.2
C4-C5-C6,118.5
C5-C6-C7,135.8
C5-C6-C11,118.4
C7-C6-C11,105.8
C6-C7-C8,105.0
C7-C8-Br9,130.8
C7-C8-O10,113.5
Br9-C8-O10,115.7
C8-O10-C11,105.1

C[C@@H](O)N(C)c1nnn(CCOc2cnc3cccnc3c2)n1:

bond,length (Å)
C1-C2,1.511
C2-O3,1.406
C2-N4,1.466
N4-C5,1.454
N4-C6,1.364
C6:N7,1.362
N7:N8,1.310
N8:N9,1.313
N9-C10,1.444
C10-C11,1.521
C11-O12,1.419
O12-C13,1.357
C13:C14,1.425
C14:N15,1.305
N15:C16,1.366
C16:C17,1.407
C17:C18,1.371
C18:C19,1.408
C19:N20,1.319
N20:C21,1.361
C21:C22,1.416
N9:N23,1.336
N23:C6,1.335
C22:C13,1.367
C21:C16,1.412
C1-H24,1.088
C1-H25,1.087
C1-H26,1.087
C2-H27,1.090
O3-H28,0.975
C5-H29,1.092
C5-H30,1.087
C5-H31,1.085
C10-H32,1.088
C10-H33,1.087
C11-H34,1.088
C11-H35,1.091
C14-H36,1.083
C17-H37,1.081
C18-H38,1.080
C19-H39,1.083
C22-H40,1.080

angle,value (degrees)
C1-C2-O3,107.6
C1-C2-N4,111.4
O3-C2-N4,111.5
C2-N4-C5,116.8
C2-N4-C6,116.6
C5-N4-C6,115.1
N4-C6-N7,124.0
N4-C6-N23,123.8
N7-C6-N23,112.2
C6-N7-N8,105.9
N7-N8-N9,106.6
N8-N9-C10,123.6
N8-N9-N23,114.3
C10-N9-N23,121.6

CN(C)[C@@H](Br)C[C@H]1CO1:

bond,length (Å)
C1-N2,1.452
N2-C3,1.452
N2-C4,1.386
C4-Br5,2.099
C4-C6,1.515
C6-C7,1.500
C7-C8,1.460
C8-O9,1.431
O9-C7,1.432
C1-H10,1.086
C1-H11,1.087
C1-H12,1.096
C3-H13,1.088
C3-H14,1.088
C3-H15,1.095
C4-H16,1.085
C6-H17,1.093
C6-H18,1.090
C7-H19,1.083
C8-H20,1.082
C8-H21,1.083

angle,value (degrees)
C1-N2-C3,112.4
C1-N2-C4,116.7
C3-N2-C4,114.3
N2-C4-Br5,112.0
N2-C4-C6,116.0
Br5-C4-C6,105.6
C4-C6-C7,111.4
C6-C7-C8,121.0
C6-C7-O9,114.8
C8-C7-O9,59.3
C7-C8-O9,59.4
C8-O9-C7,61.3

FC(F)[C@@]1(F)c2nncnc2CC[C@@H]1/N=C\[C@H]1CCCSC1:

bond,length (Å)
F1-C2,1.349
C2-F3,1.362
C2-C4,1.531
C4-F5,1.384
C4-C6,1.518
C6:N7,1.329
N7:N8,1.327
N8:C9,1.331
C9:N10,1.333
N10:C11,1.327
C11-C12,1.495
C12-C13,1.520
C13-C14,1.527
C14-N15,1.451
N15=C16,1.271
C16-C17,1.510
C17-C18,1.528
C18-C19,1.524
C19-C20,1.521
C20-S21,1.807
S21-C22,1.805
C14-C4,1.533
C22-C17,1.531
C11:C6,1.402
C2-H23,1.085
C9-H24,1.081
C12-H25,1.094
C12-H26,1.089
C13-H27,1.091
C13-H28,1.089
C14-H29,1.097
C16-H30,1.091
C17-H31,1.091
C18-H32,1.091
C18-H33,1.096
C19-H34,1.092
C19-H35,1.092
C20-H36,1.092
C20-H37,1.089
C22-H38,1.091
C22-H39,1.093

angle,value (degrees)
F1-C2-F3,107.3
F1-C2-C4,111.1
F3-C2-C4,108.3
C2-C4-F5,106.0
C2-C4-C6,108.8
C2-C4-C14,113.4
F5-C4-C6,107.3
F5-C4-C14,109.9
C6-C4-C14,111.1
C4-C6-N7,115.6
C4-C6-C11,122.8
N7-C6-C11,121.5
C6-N7-N8,119.2
N7-N8-C9,117.3